# Conformers (calculated, gas phase, atoms numbered as in the SMILES, hydrogens last, ±0.1 kcal/mol)

## O=C(CCl)n1ncnn1

conformer  shape                                ΔE (kcal/mol)
1          O1-C2-C3-Cl4 0°; O1-C2-N5-N6 0°      0.00
2          O1-C2-C3-Cl4 102°; O1-C2-N5-N6 -8°   0.22
3          O1-C2-C3-Cl4 1°; O1-C2-N5-N6 -180°   0.44
4          O1-C2-C3-Cl4 104°; O1-C2-N5-N6 171°  0.68

12
O=C(CCl)n1ncnn1 conformer 1, 0.00 kcal/mol
O 1.889 1.114 -0.034
C 0.986 0.432 -0.393
C 0.800 -0.218 -1.746
Cl 2.142 0.168 -2.813
N -0.104 0.136 0.501
N -0.185 0.589 1.750
C -1.326 0.060 2.136
N -1.924 -0.687 1.167
N -1.139 -0.630 0.138
H 0.732 -1.296 -1.627
H -0.128 0.129 -2.194
H -1.744 0.204 3.115

12
O=C(CCl)n1ncnn1 conformer 2, 0.22 kcal/mol
O 1.828 0.943 0.862
C 0.801 0.342 0.799
C 0.012 -0.161 1.981
Cl -1.350 0.947 2.254
N 0.198 0.056 -0.470
N 0.630 0.555 -1.626
C -0.214 0.002 -2.470
N -1.125 -0.809 -1.861
N -0.854 -0.764 -0.597
H -0.394 -1.151 1.807
H 0.657 -0.133 2.850
H -0.188 0.173 -3.530

12
O=C(CCl)n1ncnn1 conformer 3, 0.44 kcal/mol
O -2.044 1.083 -0.057
C -1.013 0.608 0.295
C -0.431 0.596 1.690
Cl -1.509 1.397 2.824
N -0.153 -0.055 -0.650
N 1.013 -0.611 -0.308
C 1.423 -1.080 -1.465
N 0.548 -0.824 -2.476
N -0.444 -0.176 -1.949
H -0.270 -0.430 2.008
H 0.531 1.100 1.687
H 2.349 -1.608 -1.598

12
O=C(CCl)n1ncnn1 conformer 4, 0.68 kcal/mol
O 1.849 0.978 1.062
C 1.158 0.339 0.331
C 1.655 -0.634 -0.707
Cl 1.400 -2.286 -0.103
N -0.271 0.441 0.400
N -1.091 -0.111 -0.499
C -2.264 0.240 -0.023
N -2.171 0.972 1.122
N -0.907 1.094 1.378
H 1.120 -0.535 -1.644
H 2.720 -0.474 -0.828
H -3.196 -0.023 -0.488

## O=C(CCn1ccc(Br)c1)Oc1cccnn1

conformer  shape                                                                                        ΔE (kcal/mol)
1          O1-C2-C3-C4 57°; C2-C3-C4-N5 59°; C3-C4-N5-C6 80°; O1-C2-O11-C12 -1°; C2-O11-C12-C13 -88°    0.00
2          O1-C2-C3-C4 56°; C2-C3-C4-N5 56°; C3-C4-N5-C6 -100°; O1-C2-O11-C12 -3°; C2-O11-C12-C13 -83°  0.78
3          O1-C2-C3-C4 -126°; C2-C3-C4-N5 50°; C3-C4-N5-C6 67°; O1-C2-O11-C12 6°; C2-O11-C12-C13 58°    0.82
4          O1-C2-C3-C4 -129°; C2-C3-C4-N5 53°; C3-C4-N5-C6 -104°; O1-C2-O11-C12 4°; C2-O11-C12-C13 59°  1.42

## O=C(CF)[C@@H]1C[C@H](F)Cc2ccccc21

conformer  shape                                ΔE (kcal/mol)
1          O1-C2-C3-F4 174°; O1-C2-C5-C6 -110°  0.00
2          O1-C2-C3-F4 155°; O1-C2-C5-C6 128°   0.06
3          O1-C2-C3-F4 172°; O1-C2-C5-C6 104°   0.59
4          O1-C2-C3-F4 -177°; O1-C2-C5-C6 37°   0.85

## O=C(CF)Nc1ccc(C(=O)O)c2c1CC[C@@H](O)C2

conformer  shape                                                                                         ΔE (kcal/mol)
1          O1-C2-C3-F4 180°; O1-C2-N5-C6 1°; C2-N5-C6-C7 5°; C8-C9-C10-O11 -165°; C9-C10-O12-H25 -178°   0.00
2          O1-C2-C3-F4 -180°; O1-C2-N5-C6 0°; C2-N5-C6-C7 -3°; C8-C9-C10-O11 160°; C9-C10-O12-H25 178°   0.41
3          O1-C2-C3-F4 -179°; O1-C2-N5-C6 -1°; C2-N5-C6-C7 -7°; C8-C9-C10-O11 161°; C9-C10-O12-H25 178°  0.41
4          O1-C2-C3-F4 179°; O1-C2-N5-C6 1°; C2-N5-C6-C7 5°; C8-C9-C10-O11 -160°; C9-C10-O12-H25 -178°   0.67
5          O1-C2-C3-F4 180°; O1-C2-N5-C6 0°; C2-N5-C6-C7 4°; C8-C9-C10-O11 24°; C9-C10-O12-H25 178°      1.79